# Computed reaction enthalpies from bond strengths (isolated molecules, 298.15 K, bond dissociation enthalpies in kJ/mol, ±2 kJ/mol)

CSc1cscc1C(C)(C)C + S (hydrogen sulfide) → CC(C)(C)c1cscc1S + CS (methanethiol): ΔH 15.5 kJ/mol
  broken: C-S in CSc1cscc1C(C)(C)C 360.2, S-H in S (hydrogen sulfide) 380.5
  formed: C-S in CC(C)(C)c1cscc1S 364.9, S-H in CS (methanethiol) 360.3

CSc1cscc1C(N)=O + ClCl (chlorine) → Cl (hydrogen chloride) + CSc1csc(Cl)c1C(N)=O: ΔH -91.8 kJ/mol
  broken: H-C in CSc1cscc1C(N)=O 498.2, Cl-Cl in ClCl (chlorine) 242.0
  formed: H-Cl in Cl (hydrogen chloride) 431.1, C-Cl in CSc1csc(Cl)c1C(N)=O 400.9